# Geometry and vibrations (calculated, gas phase, Å, at the energy minimum)

## CCc1cccnc1C#N, C8H8N2

18
C8H8N2
C 0.1297 -1.4635 1.8509
C -0.6388 -1.3491 0.5345
C -0.3152 -0.0718 -0.1852
C -1.0887 1.0760 -0.0273
C -0.7263 2.2455 -0.6750
C 0.4124 2.2414 -1.4754
N 1.1744 1.1658 -1.6533
C 0.8049 0.0493 -1.0149
C 1.6513 -1.1035 -1.2182
N 2.2947 -2.0581 -1.3385
H -0.1270 -2.3874 2.3656
H -0.1060 -0.6272 2.5082
H 1.2038 -1.4632 1.6713
H -1.7114 -1.3781 0.7278
H -0.4009 -2.2011 -0.1021
H -1.9706 1.0425 0.5990
H -1.3115 3.1472 -0.5698
H 0.7252 3.1353 -1.9975

Vibrational wavenumbers, cm⁻¹: 58, 108, 147, 159, 226, 302, 355, 387, 465, 521, 552, 584, 611, 715, 788, 795, 820, 843, 966, 986, 1005, 1065, 1078, 1094, 1141, 1191, 1247, 1272, 1294, 1311, 1363, 1417, 1466, 1488, 1498, 1507, 1516, 1612, 1634, 2283, 3042, 3054, 3098, 3124, 3129, 3182, 3188, 3212
Zero-point energy: 89.9 kcal/mol
Entropy at 298.15 K (vibrations below 60 cm^-1 counted as 60): 390.0 J/(mol K)
Rotational constants (GHz): 1.916, 1.315, 0.834

## CN(C)CC(=O)NCN, C5H13N3O

22
C5H13N3O
C 1.6587 -1.3649 0.5545
N 1.3439 0.0557 0.6140
C 2.5015 0.8035 1.0775
C 0.9076 0.5316 -0.6879
C -0.5180 0.1304 -1.0294
O -0.9131 0.0911 -2.1852
N -1.3096 -0.1242 0.0323
C -2.7131 -0.4657 -0.1504
N -3.5638 0.5982 -0.6234
H 1.9355 -1.7183 1.5460
H 0.7877 -1.9245 0.2184
H 2.4900 -1.5708 -0.1347
H 2.2494 1.8591 1.1570
H 3.3628 0.6996 0.4023
H 2.7946 0.4428 2.0619
H 0.9302 1.6229 -0.6893
H 1.5504 0.1895 -1.5092
H -0.8841 -0.0469 0.9421
H -2.7687 -1.2778 -0.8721
H -3.0813 -0.8259 0.8073
H -3.5244 1.3931 -0.0003
H -3.2363 0.9014 -1.5312

Vibrational wavenumbers, cm⁻¹: 51, 81, 105, 116, 156, 246, 256, 270, 350, 377, 380, 399, 493, 501, 556, 634, 712, 830, 887, 894, 976, 1005, 1067, 1072, 1080, 1124, 1139, 1178, 1209, 1245, 1292, 1305, 1312, 1379, 1404, 1416, 1445, 1465, 1486, 1491, 1494, 1507, 1510, 1520, 1553, 1670, 1739, 2960, 2964, 2991, 3077, 3079, 3082, 3084, 3128, 3131, 3133, 3511, 3599, 3603
Zero-point energy: 122.5 kcal/mol
Entropy at 298.15 K (vibrations below 60 cm^-1 counted as 60): 421.0 J/(mol K)
Rotational constants (GHz): 3.246, 0.823, 0.777

## COCCNC(=O)[C@H](N)c1ccc(OC)cc1, C12H18N2O3

35
C12H18N2O3
C -1.8873 -0.1875 2.5812
O -0.5527 -0.4954 2.9141
C -0.1913 -1.7876 2.4742
C 1.3092 -1.9213 2.6119
N 1.9918 -0.9740 1.7568
C 2.1094 -1.2211 0.4328
O 1.9394 -2.3160 -0.0779
C 2.4100 0.0085 -0.4276
N 3.0559 1.0564 0.3583
C 1.0822 0.4940 -0.9671
C 0.5956 0.0005 -2.1699
C -0.6559 0.3761 -2.6556
C -1.4363 1.2637 -1.9204
O -2.6686 1.6994 -2.2968
C -3.1737 1.2057 -3.5218
C -0.9600 1.7633 -0.7073
C 0.2831 1.3779 -0.2357
H -2.0301 -0.1938 1.4967
H -2.0970 0.8072 2.9645
H -2.5829 -0.9002 3.0349
H -0.7025 -2.5521 3.0711
H -0.4722 -1.9241 1.4239
H 1.6067 -1.7412 3.6433
H 1.6152 -2.9238 2.3217
H 2.0096 -0.0020 2.0214
H 3.0106 -0.3572 -1.2640
H 4.0043 0.7897 0.5876
H 3.1018 1.9103 -0.1822
H 1.1921 -0.7026 -2.7355
H -1.0016 -0.0292 -3.5937
H -2.5302 1.4887 -4.3564
H -4.1505 1.6600 -3.6477
H -3.2777 0.1197 -3.4974
H -1.5829 2.4479 -0.1491
H 0.6366 1.7600 0.7118

Vibrational wavenumbers, cm⁻¹: 11, 29, 36, 60, 68, 99, 108, 131, 176, 185, 202, 236, 244, 265, 268, 301, 337, 354, 390, 404, 423, 438, 504, 531, 552, 588, 637, 652, 682, 699, 742, 798, 815, 830, 844, 859, 911, 913, 951, 970, 982, 1030, 1054, 1081, 1100, 1116, 1131, 1133, 1162, 1178, 1183, 1192, 1197, 1212, 1227, 1233, 1266, 1279, 1293, 1321, 1330, 1336, 1348, 1382, 1395, 1423, 1454, 1473, 1480, 1481, 1500, 1506, 1510, 1518, 1524, 1549, 1557, 1629, 1652, 1663, 1744, 2988, 2997, 3022, 3033, 3037, 3056, 3080, 3090, 3136, 3138, 3158, 3186, 3191, 3206, 3220, 3503, 3591, 3604
Zero-point energy: 186.3 kcal/mol
Entropy at 298.15 K (vibrations below 60 cm^-1 counted as 60): 564.1 J/(mol K)
Rotational constants (GHz): 0.644, 0.310, 0.251

## CCNCC=O, C4H9NO

15
C4H9NO
C 0.0326 1.9454 1.0920
C -0.5091 0.7102 0.4030
N 0.4366 -0.3959 0.5386
C 0.0279 -1.5701 -0.1909
C 0.1987 -1.5025 -1.6923
O 0.7661 -0.6031 -2.2623
H 0.9541 2.2788 0.6139
H 0.2483 1.7335 2.1375
H -0.6843 2.7628 1.0399
H -1.4429 0.3996 0.8761
H -0.7328 0.9395 -0.6458
H 1.3354 -0.0925 0.1816
H -1.0197 -1.7959 0.0259
H 0.5945 -2.4472 0.1411
H -0.2051 -2.3626 -2.2584

Vibrational wavenumbers, cm⁻¹: 72, 106, 166, 246, 264, 293, 441, 702, 734, 788, 826, 882, 927, 1051, 1072, 1151, 1180, 1202, 1283, 1325, 1360, 1396, 1406, 1423, 1457, 1495, 1508, 1520, 1526, 1784, 2916, 2990, 3014, 3042, 3054, 3063, 3116, 3131, 3510
Zero-point energy: 82.1 kcal/mol
Entropy at 298.15 K (vibrations below 60 cm^-1 counted as 60): 349.7 J/(mol K)
Rotational constants (GHz): 7.197, 2.038, 1.757

## C=C[C@H](N/C=C/[N+](=O)[O-])C(=O)OC, C7H10N2O4

23
C7H10N2O4
C 1.8460 -0.9566 1.1609
C 0.6489 -1.1243 0.6083
C -0.0086 -0.0951 -0.2776
N -1.3542 0.2083 0.1334
C -1.6501 0.9564 1.2135
C -0.7609 1.4727 2.0851
N -1.2459 2.2635 3.1740
O -0.3964 2.7076 3.9422
O -2.4524 2.4608 3.2935
C -0.0879 -0.6139 -1.7049
O -1.1135 -0.9553 -2.2384
O 1.1127 -0.6540 -2.2697
C 1.1294 -1.1799 -3.6062
H 2.4172 -0.0514 1.0001
H 2.2851 -1.7178 1.7881
H 0.0731 -2.0264 0.7791
H 0.6023 0.8131 -0.2834
H -2.0857 -0.0939 -0.4871
H -2.6991 1.1553 1.3812
H 0.3051 1.3454 2.0880
H 0.7692 -2.2047 -3.6068
H 0.5006 -0.5755 -4.2534
H 2.1650 -1.1343 -3.9198

Vibrational wavenumbers, cm⁻¹: 35, 46, 56, 73, 81, 130, 151, 173, 188, 224, 251, 271, 311, 347, 406, 464, 522, 539, 581, 657, 702, 734, 784, 788, 816, 913, 958, 964, 1002, 1011, 1021, 1044, 1112, 1155, 1186, 1218, 1244, 1262, 1303, 1312, 1322, 1323, 1370, 1394, 1458, 1483, 1498, 1507, 1534, 1563, 1691, 1696, 1794, 3031, 3072, 3147, 3157, 3167, 3191, 3213, 3245, 3283, 3628
Zero-point energy: 111.2 kcal/mol
Entropy at 298.15 K (vibrations below 60 cm^-1 counted as 60): 497.3 J/(mol K)
Rotational constants (GHz): 1.808, 0.340, 0.305

## CS/C(O)=C\C(=O)COc1ccccc1, C11H12O3S

27
C11H12O3S
C -0.7801 -1.3669 -2.4959
S -2.4985 -1.6751 -2.0505
C -2.6579 -0.9711 -0.4616
O -3.8564 -0.3690 -0.2761
C -1.7802 -0.9522 0.5659
C -0.5935 -1.7802 0.6945
O -0.2974 -2.7223 -0.0243
C 0.3021 -1.4589 1.8889
O 0.3596 -0.0813 2.1983
C 0.9704 0.7273 1.2820
C 1.6079 0.2690 0.1322
C 2.2025 1.1918 -0.7292
C 2.1645 2.5504 -0.4566
C 1.5229 2.9953 0.6986
C 0.9279 2.0929 1.5641
H -0.7732 -1.2765 -3.5791
H -0.1510 -2.1861 -2.1672
H -0.4528 -0.4325 -2.0462
H -4.2567 -0.2129 -1.1384
H -2.0240 -0.3014 1.3943
H -0.1178 -1.9376 2.7730
H 1.2911 -1.8783 1.7013
H 1.6519 -0.7830 -0.1070
H 2.6993 0.8311 -1.6191
H 2.6280 3.2562 -1.1302
H 1.4855 4.0516 0.9248
H 0.4261 2.4197 2.4635

Vibrational wavenumbers, cm⁻¹: 25, 28, 56, 84, 115, 126, 149, 191, 200, 254, 265, 278, 369, 388, 420, 425, 471, 495, 519, 569, 586, 590, 623, 646, 705, 724, 748, 766, 800, 838, 839, 905, 950, 980, 989, 998, 1001, 1013, 1014, 1046, 1097, 1108, 1148, 1171, 1199, 1224, 1246, 1277, 1287, 1331, 1351, 1362, 1377, 1414, 1461, 1489, 1492, 1496, 1534, 1628, 1638, 1652, 1724, 3057, 3058, 3115, 3153, 3178, 3183, 3190, 3194, 3204, 3210, 3214, 3780
Zero-point energy: 132.1 kcal/mol
Entropy at 298.15 K (vibrations below 60 cm^-1 counted as 60): 507.1 J/(mol K)
Rotational constants (GHz): 0.823, 0.340, 0.318